Geometry and vibrations of N#CC[C@@H]1C(=O)NC(=O)[C@@H]1c1ccccc1, C12H10N2O2, computed (isolated molecules, Å, at the energy minimum):

Harmonic vibrations (cm^-1): 35, 38, 60, 86, 116, 137, 163, 233, 251, 280, 353, 373, 404, 409, 490, 502, 530, 610, 627, 630, 647, 653, 709, 719, 736, 779, 821, 859, 881, 913, 937, 944, 974, 990, 1010, 1019, 1037, 1055, 1106, 1135, 1176, 1184, 1208, 1215, 1224, 1245, 1284, 1297, 1332, 1344, 1356, 1372, 1378, 1394, 1476, 1490, 1535, 1633, 1653, 1806, 1849, 2299, 3049, 3073, 3107, 3124, 3169, 3184, 3192, 3202, 3212, 3619
Zero-point energy: 125.7 kcal/mol
Entropy at 298.15 K (vibrations below 60 cm^-1 counted as 60): 485.4 J/(mol K)
Rotational constants (GHz): 0.692, 0.500, 0.373

26
N#CC[C@@H]1C(=O)NC(=O)[C@@H]1c1ccccc1 C12H10N2O2
N -3.550 -0.131 0.884
C -2.651 -0.771 0.541
C -1.506 -1.542 0.058
C -0.976 -0.960 -1.247
C 0.069 -1.866 -1.881
O 0.089 -3.069 -1.879
N 0.985 -1.041 -2.504
C 0.817 0.311 -2.233
O 1.472 1.195 -2.714
C -0.299 0.431 -1.198
C 0.271 0.792 0.155
C -0.426 1.674 0.979
C 0.051 1.979 2.249
C 1.230 1.406 2.708
C 1.934 0.527 1.891
C 1.457 0.223 0.621
H -1.810 -2.574 -0.112
H -0.733 -1.540 0.826
H -1.797 -0.922 -1.968
H 1.725 -1.389 -3.093
H -0.980 1.218 -1.515
H -1.350 2.115 0.629
H -0.501 2.664 2.877
H 1.602 1.644 3.694
H 2.856 0.083 2.238
H 2.022 -0.456 -0.006